## Computed proton affinities (isolated molecules, 298.15 K, ±0.5 kcal/mol)

### S=C=NCC1CCC1

ion formed	atom	proton affinity (kcal/mol)
S=C=[NH+]CC1CCC1	N	195.9
[SH+]=C=NCC1CCC1	S	194.0

### S=C=NCc1cccs1

ion formed	atom	proton affinity (kcal/mol)
S=C=[NH+]Cc1cccs1	N	197.1
[SH+]=C=NCc1cccs1	S	192.2